## Vibrations (computed, isolated molecules, harmonic)

### CO[C@H]1CCC[C@H]2CC[C@H]3CCC[C@@H]3[C@H]21, C14H24O

Vibrational wavenumbers, cm⁻¹: 65, 89, 108, 116, 140, 159, 193, 226, 259, 282, 302, 339, 346, 390, 409, 461, 469, 482, 520, 550, 601, 645, 655, 771, 810, 838, 847, 885, 892, 905, 921, 926, 943, 954, 980, 998, 1014, 1024, 1037, 1051, 1084, 1088, 1101, 1111, 1125, 1136, 1154, 1159, 1173, 1183, 1194, 1204, 1222, 1231, 1251, 1256, 1268, 1273, 1286, 1301, 1311, 1317, 1326, 1330, 1343, 1346, 1348, 1366, 1367, 1377, 1384, 1390, 1403, 1407, 1415, 1429, 1480, 1489, 1492, 1495, 1496, 1499, 1501, 1502, 1510, 1518, 1521, 2940, 2968, 2988, 2995, 3000, 3008, 3019, 3020, 3022, 3033, 3034, 3038, 3044, 3056, 3061, 3062, 3069, 3073, 3082, 3086, 3095, 3105, 3127, 3133
Zero-point energy: 227.0 kcal/mol
Entropy at 298.15 K (vibrations below 60 cm^-1 counted as 60): 480.3 J/(mol K)
Rotational constants (GHz): 0.741, 0.586, 0.403

### COC(=O)[C@H]1CCN(Cc2ccccc2)C1, C13H17NO2

Vibrational wavenumbers, cm⁻¹: 19, 25, 28, 55, 75, 121, 157, 176, 199, 223, 282, 299, 349, 353, 380, 405, 411, 470, 570, 609, 628, 654, 703, 711, 754, 767, 826, 834, 862, 894, 922, 935, 953, 987, 990, 997, 1006, 1019, 1036, 1049, 1058, 1097, 1100, 1108, 1167, 1172, 1184, 1186, 1195, 1202, 1215, 1235, 1236, 1252, 1254, 1290, 1314, 1328, 1339, 1350, 1365, 1379, 1398, 1414, 1479, 1486, 1494, 1497, 1498, 1509, 1509, 1526, 1533, 1634, 1655, 1794, 2913, 2927, 2935, 3049, 3064, 3080, 3094, 3100, 3118, 3141, 3146, 3172, 3179, 3180, 3189, 3197, 3207
Zero-point energy: 177.1 kcal/mol
Entropy at 298.15 K (vibrations below 60 cm^-1 counted as 60): 516.5 J/(mol K)
Rotational constants (GHz): 0.946, 0.260, 0.228

### O=C(Nc1nn[nH]n1)c1ccccc1C(=O)Nc1nccs1, C12H9N7O2S

Vibrational wavenumbers, cm⁻¹: 28, 33, 42, 60, 72, 75, 96, 114, 136, 144, 168, 220, 240, 312, 313, 352, 359, 397, 401, 448, 505, 531, 533, 544, 597, 609, 625, 627, 671, 696, 710, 719, 728, 740, 748, 769, 775, 790, 804, 808, 886, 892, 901, 904, 910, 978, 1010, 1032, 1054, 1077, 1081, 1100, 1149, 1153, 1166, 1178, 1192, 1197, 1259, 1265, 1304, 1317, 1329, 1338, 1355, 1365, 1428, 1468, 1487, 1508, 1521, 1530, 1596, 1609, 1622, 1648, 1739, 1773, 3181, 3193, 3203, 3213, 3230, 3263, 3451, 3602, 3658
Zero-point energy: 137.0 kcal/mol
Entropy at 298.15 K (vibrations below 60 cm^-1 counted as 60): 580.7 J/(mol K)
Rotational constants (GHz): 0.377, 0.219, 0.165

### NC(=O)[C@]1(F)C[C@H]1OC(F)(F)F, C5H5F4NO2

Vibrational wavenumbers, cm⁻¹: 39, 58, 79, 96, 173, 234, 242, 276, 326, 391, 425, 442, 472, 513, 570, 604, 614, 654, 683, 735, 752, 832, 911, 942, 945, 1065, 1096, 1101, 1132, 1180, 1207, 1222, 1263, 1311, 1329, 1395, 1446, 1489, 1623, 1769, 3160, 3199, 3268, 3612, 3752
Zero-point energy: 69.5 kcal/mol
Entropy at 298.15 K (vibrations below 60 cm^-1 counted as 60): 440.3 J/(mol K)
Rotational constants (GHz): 1.743, 0.582, 0.573